Computed positions (Å), relaxed molecules. Atoms in the order of the SMILES, hydrogens last

**CC(=O)C/C=C/OCc1ccco1**

Positions:
C1 2.099 0.155 1.310
C2 1.921 1.636 1.088
O3 2.077 2.440 1.980
C4 1.525 2.080 -0.312
C5 0.338 1.322 -0.828
C6 0.416 0.547 -1.911
O7 -0.560 -0.217 -2.466
C8 -1.795 -0.274 -1.765
C9 -1.680 -0.997 -0.466
C10 -1.197 -2.219 -0.127
C11 -1.328 -2.322 1.295
C12 -1.887 -1.159 1.706
O13 -2.108 -0.335 0.647
H14 2.645 -0.298 0.483
H15 2.615 -0.012 2.249
H16 1.119 -0.325 1.340
H17 1.338 3.151 -0.269
H18 2.383 1.908 -0.968
H19 -0.577 1.403 -0.258
H20 1.331 0.458 -2.482
H21 -2.189 0.728 -1.586
H22 -2.466 -0.797 -2.441
H23 -0.790 -2.947 -0.806
H24 -1.049 -3.151 1.921
H25 -2.183 -0.779 2.666

**O/C=C(\O)CC(F)F**

Positions:
O1 -2.596 1.018 0.924
C2 -1.338 0.538 1.097
C3 -0.660 -0.104 0.144
O4 -1.314 -0.327 -1.051
C5 0.717 -0.651 0.315
C6 1.728 0.059 -0.548
F7 2.948 -0.510 -0.415
F8 1.378 -0.072 -1.871
H9 -2.850 0.821 0.015
H10 -0.938 0.699 2.085
H11 -0.670 -0.345 -1.762
H12 0.751 -1.712 0.059
H13 1.027 -0.538 1.352
H14 1.816 1.124 -0.343

**O=[N+]([O-])c1ccc([C@H](Cl)CC[SiH3])cc1**

Positions:
O1 2.466 2.687 -3.456
N2 2.829 1.777 -2.726
O3 3.843 1.116 -2.885
C4 1.980 1.451 -1.572
C5 0.807 2.161 -1.387
C6 0.010 1.842 -0.293
C7 0.387 0.837 0.594
C8 -0.516 0.475 1.740
Cl9 0.364 0.680 3.297
C10 -1.056 -0.948 1.658
C11 -1.894 -1.172 0.399
Si12 -2.562 -2.918 0.284
C13 1.582 0.147 0.383
C14 2.387 0.448 -0.704
H15 0.533 2.936 -2.084
H16 -0.912 2.384 -0.129
H17 -1.343 1.181 1.785
H18 -1.651 -1.134 2.553
H19 -0.214 -1.643 1.688
H20 -1.297 -0.971 -0.494
H21 -2.734 -0.471 0.376
H22 -3.337 -3.095 -0.961
H23 -3.435 -3.201 1.442
H24 -1.438 -3.877 0.296
H25 1.891 -0.618 1.081
H26 3.314 -0.072 -0.886

**N#Cc1ccc(CC(=O)O/N=C/C(=O)O)cc1**

Positions:
N1 -0.605 -0.543 -5.336
C2 -0.567 -0.164 -4.242
C3 -0.522 0.303 -2.887
C4 0.118 1.505 -2.584
C5 0.155 1.950 -1.271
C6 -0.442 1.206 -0.252
C7 -0.392 1.714 1.170
C8 1.024 1.706 1.693
O9 1.738 2.660 1.759
O10 1.565 0.498 2.094
N11 0.675 -0.568 1.993
C12 1.257 -1.652 2.323
C13 0.488 -2.920 2.288
O14 0.968 -3.965 2.636
O15 -0.767 -2.781 1.836
C16 -1.073 0.003 -0.562
C17 -1.118 -0.449 -1.873
H18 0.578 2.082 -3.373
H19 0.651 2.881 -1.032
H20 -0.703 2.756 1.205
H21 -1.039 1.118 1.806
H22 2.293 -1.705 2.634
H23 -1.159 -3.663 1.864
H24 -1.515 -0.588 0.227
H25 -1.609 -1.380 -2.116

**CP(C)/C=C(/O)CC=O**

Positions:
C1 2.692 -0.386 0.597
P2 1.321 0.385 -0.355
C3 1.642 2.141 0.078
C4 -0.051 0.054 0.767
C5 -1.190 -0.559 0.415
O6 -2.134 -0.817 1.358
C7 -1.489 -1.074 -0.965
C8 -2.883 -0.809 -1.463
O9 -3.837 -0.585 -0.751
H10 3.645 -0.116 0.141
H11 2.593 -1.470 0.566
H12 2.692 -0.059 1.638
H13 2.579 2.459 -0.379
H14 1.710 2.282 1.158
H15 0.840 2.766 -0.311
H16 0.032 0.353 1.809
H17 -2.994 -0.842 0.914
H18 -1.384 -2.167 -0.978
H19 -0.766 -0.690 -1.683
H20 -3.017 -0.864 -2.555

**CN(C)CC(=O)/C=C(\O)CF**

Positions:
C1 1.759 -0.910 -2.410
N2 0.882 -0.743 -1.265
C3 0.402 -2.035 -0.805
C4 1.569 -0.047 -0.197
C5 0.649 0.438 0.903
O6 1.102 0.541 2.052
C7 -0.706 0.811 0.573
C8 -1.517 1.292 1.547
O9 -1.151 1.447 2.811
C10 -2.936 1.713 1.332
F11 -3.310 1.553 0.019
H12 2.647 -1.515 -2.172
H13 2.091 0.064 -2.764
H14 1.216 -1.404 -3.213
H15 -0.142 -2.528 -1.609
H16 -0.277 -1.903 0.036
H17 1.226 -2.690 -0.486
H18 2.045 0.845 -0.611
H19 2.357 -0.651 0.277
H20 -1.065 0.705 -0.436
H21 -0.203 1.146 2.848
H22 -3.048 2.763 1.607
H23 -3.592 1.111 1.961

**N#CC/C=C\[C@H]1C[C@H]1CC#N**

Positions:
N1 3.788 1.140 -2.331
C2 2.755 0.710 -2.044
C3 1.439 0.186 -1.669
C4 0.550 1.269 -1.122
C5 0.037 1.273 0.109
C6 0.297 0.235 1.141
C7 -0.596 0.144 2.348
C8 -0.655 -0.930 1.306
C9 -1.862 -1.027 0.403
C10 -1.490 -1.519 -0.926
N11 -1.154 -1.901 -1.964
H12 0.981 -0.262 -2.553
H13 1.574 -0.616 -0.946
H14 0.324 2.087 -1.794
H15 -0.610 2.098 0.387
H16 1.339 -0.004 1.307
H17 -0.152 -0.091 3.302
H18 -1.425 0.837 2.387
H19 -0.203 -1.879 1.554
H20 -2.328 -0.050 0.279
H21 -2.610 -1.697 0.826

**C#CC(=C)CO/C=C\C#N**

Positions:
C1 0.528 3.248 2.110
C2 0.193 2.377 1.343
C3 -0.116 1.321 0.431
C4 -1.351 1.112 -0.036
C5 1.071 0.479 0.035
O6 0.713 -0.617 -0.791
C7 0.215 -1.679 -0.144
C8 -0.319 -2.723 -0.792
C9 -0.430 -2.761 -2.211
N10 -0.536 -2.808 -3.364
H11 0.796 4.024 2.783
H12 -1.551 0.315 -0.736
H13 -2.168 1.745 0.273
H14 1.589 0.123 0.930
H15 1.773 1.076 -0.544
H16 0.273 -1.664 0.938
H17 -0.679 -3.566 -0.226